# Geometry, calculated (gas phase, Å, at the energy minimum)

19
C5H5F6NO2
C -1.4725 -1.2970 -1.2613
O 1.1474 0.3616 0.5070
H 2.0835 1.1214 2.1445
C -1.8372 -2.6161 -0.6160
F 3.1612 2.2344 0.0515
F -1.9460 -2.5130 0.7068
F 1.2004 3.0138 -0.3654
H 0.6404 -1.2820 -1.0288
F -0.9074 -3.5486 -0.8687
H 0.4517 1.7899 1.8313
F -2.9992 -3.0632 -1.0948
C -0.1501 0.1788 0.1378
C 1.3806 1.4468 1.3835
F 2.2387 3.6106 1.4334
H -1.4570 -1.4490 -2.3386
C 2.0019 2.5866 0.6094
N -0.2109 -0.8063 -0.7910
O -1.0848 0.8020 0.5692
H -2.2406 -0.5708 -1.0096
SMILES: O=C(NCC(F)(F)F)OCC(F)(F)F

26
C9H14OS2
H 1.4431 -0.8549 -5.0411
C 1.7144 -0.6268 -2.9633
S 0.7453 0.9088 -0.3582
H -1.1542 -2.4621 0.5957
H 2.8044 -0.9111 -1.1534
C 1.5426 -1.3347 -4.0783
S -2.0451 2.0887 2.7557
H -0.9355 0.1145 1.2104
C -0.6117 -1.3514 -1.1138
C -1.0271 2.6199 4.1402
C -1.4299 -2.1179 -0.3930
H -1.6699 2.6507 5.0165
C -0.7631 2.1633 1.5324
H 0.9440 -1.3663 0.3329
H 1.4997 -2.4160 -4.0528
H -0.2284 1.8933 4.2705
H 1.7495 0.4553 -3.0229
H -0.6273 3.6114 3.9329
C -0.4312 1.0290 0.9134
H -2.3971 -2.4162 -0.7697
H 1.9046 -2.3258 -1.6999
H -0.9059 -1.0056 -2.0976
O -2.3491 0.6556 2.9783
H -0.3630 3.1415 1.2993
C 0.7259 -0.9036 -0.6303
C 1.8651 -1.2396 -1.6042
SMILES: C=CC[C@H](C=C)S/C=C/[S@](C)=O

26
C9H14OS2
H 0.8714 -4.4571 -2.1855
C 1.0627 4.4346 2.1502
H -0.7920 -5.2258 -1.9456
S 1.4347 2.7565 2.6808
C -2.1440 -0.6853 0.6177
H -1.8041 -3.0265 -1.7627
C 1.7426 2.1000 1.0624
H 1.0939 -2.0701 -2.2126
H -1.7073 -1.2123 1.4560
H 0.8432 5.0100 3.0462
H 0.1978 4.3959 1.4920
H 2.6349 2.4443 0.5555
C -0.0816 -1.0095 -0.7468
H -0.3193 -1.2437 -2.8635
C 0.9110 1.1643 0.6006
C -1.4702 -0.5156 -0.5191
C 0.0428 -1.8458 -2.0251
C -0.1914 -4.3313 -2.0240
H 0.0576 0.8818 1.2109
S 1.0706 0.3980 -0.9502
H -3.1448 -0.2979 0.7398
H 1.9286 4.8518 1.6386
O 0.1582 2.1708 3.1522
H -1.9162 0.0280 -1.3456
C -0.7372 -3.1200 -1.9302
H 0.2582 -1.5951 0.1080
SMILES: C=CC[C@H](C=C)S/C=C/[S@@](C)=O

26
C9H14OS2
H 1.2893 -1.9584 -1.7250
H -0.0259 -0.3409 -3.3121
C 0.5645 -2.9152 0.0245
H 1.5313 -3.3013 0.3253
O -0.7928 3.5217 0.5761
H 1.7346 4.3853 1.6801
S 1.4766 -0.3449 -0.0702
H -0.7549 1.4104 2.3534
H -1.0898 1.8149 -2.9841
H -1.5310 -3.1242 0.2446
C -0.6302 -0.1636 -2.4279
C 0.2957 -0.0007 1.1664
C -0.5439 -3.4748 0.5103
C 1.4057 3.4054 2.0182
H -1.1924 -2.1661 -1.9437
H -0.1317 -0.8644 1.6656
C -0.7415 -1.2964 -1.4569
H -1.7997 1.2472 -1.3791
H -1.4022 -1.0056 -0.6380
C -1.2069 1.0245 -2.2574
S 0.4363 2.6974 0.6776
C 0.6110 -1.7356 -0.8970
H -0.4839 -4.3167 1.1845
H 0.7694 3.5043 2.8954
H 2.2621 2.7646 2.2210
C -0.0497 1.2331 1.5485
SMILES: C=CC[C@H](C=C)S/C=C\[S@](C)=O